A distorted molecule: calculated positions (Å) and forces (eV/Å, ±0.009); atoms in the order of the SMILES, hydrogens last

COC(=O)[C@@H](N)Cc1ccc(OC)cc1

Energy above the relaxed shape: 0.258 eV

atom x y z Fx Fy Fz
C1 -2.046 3.485 0.534 1.219 0.587 0.146
O2 -1.558 2.492 1.430 -0.093 -1.272 -0.092
C3 -1.988 1.229 1.122 -1.197 0.608 -0.299
O4 -2.791 1.010 0.225 1.319 0.153 1.139
C5 -1.450 0.203 2.125 0.261 0.217 -0.814
N6 -1.966 -1.115 1.898 0.718 -0.810 -0.630
C7 0.095 0.214 2.107 -0.958 -1.273 0.245
C8 0.642 -0.156 0.786 0.609 -0.213 -0.768
C9 0.915 0.806 -0.200 -0.216 -0.800 -0.622
C10 1.363 0.452 -1.474 0.221 0.302 1.039
C11 1.645 -0.881 -1.767 -0.232 0.277 0.424
O12 2.126 -1.087 -3.008 0.558 -1.271 -0.571
C13 2.434 -2.465 -3.331 -0.794 0.869 -0.268
C14 1.433 -1.856 -0.798 -0.456 0.798 0.554
C15 0.929 -1.473 0.476 0.428 -0.884 -1.077
H16 -3.114 3.504 0.562 -0.595 0.147 -0.093
H17 -1.596 4.426 0.920 -0.474 -0.594 -0.523
H18 -1.688 3.237 -0.472 -0.215 0.330 0.155
H19 -1.774 0.500 3.105 -0.140 0.426 0.472
H20 -1.699 -1.450 0.970 0.111 0.193 0.357
H21 -2.961 -1.111 1.861 -0.779 0.172 0.160
H22 0.409 -0.525 2.843 0.029 0.067 0.092
H23 0.437 1.162 2.401 0.425 1.297 0.435
H24 0.706 1.822 0.026 -0.007 0.802 0.092
H25 1.636 1.204 -2.196 -0.190 0.091 -0.147
H26 1.510 -3.056 -3.253 0.370 0.028 -0.163
H27 2.821 -2.456 -4.347 -0.220 0.036 0.031
H28 3.194 -2.869 -2.687 0.292 -0.089 0.473
H29 1.621 -2.881 -1.026 0.100 -0.450 0.133
H30 0.785 -2.280 1.187 -0.093 0.254 0.119

Bond to hydrogen, length, relaxed length, force on H away from its neighbour:
C1–H16 1.069 1.087 0.595
C1–H17 1.112 1.084 -0.876
C1–H18 1.096 1.087 -0.287
C5–H19 1.074 1.093 0.591
N6–H20 1.022 1.014 -0.358
N6–H21 0.996 1.012 0.773
C7–H22 1.089 1.091 0.025
C7–H23 1.050 1.089 1.431
C9–H24 1.062 1.083 0.789
C10–H25 1.078 1.081 0.114
C13–H26 1.100 1.091 -0.338
C13–H27 1.087 1.085 -0.107
C13–H28 1.075 1.092 0.523
C14–H29 1.067 1.079 0.422
C15–H30 1.085 1.083 -0.099